**Heats of reaction (computed, isolated molecules, 298.15 K, ±0.03 eV)**

reaction: reaction enthalpy (eV) | ΔG (eV)
- C=COC(C#N)C=CC#N + ClCl (chlorine) → C=COC(Cl)(C#N)C=CC#N + Cl (hydrogen chloride): -1.103 | -1.096
- C=COC(C#N)C=CC#N + Cl (hydrogen chloride) → CC(Cl)OC(C#N)C=CC#N: -0.781 | -0.311
- C=COC(C#N)C=CC#N + O (water) → C=COC(C=CC#N)C(N)=O: -1.076 | -0.576
- C=COC(C#N)C=CC#N + BrBr (bromine) → N#CC=CC(C#N)OC(Br)CBr: -1.202 | -0.707
- C=COC(C#N)C=CC#N + O (water) → N#CC=CC(C#N)OCCO: -0.339 | 0.166
- C=COC(C#N)C=CC#N + Cl (hydrogen chloride) → N#CC=CC(C#N)OCCCl: -0.521 | -0.071
- C=COC(C#N)C=CC#N + Br (hydrogen bromide) → C=COC(C#N)CC(Br)C#N: -0.555 | -0.108
- C=COC(C#N)C=CC#N + C=CC=C (1,3-butadiene) → N#CC=CC(C#N)OC1CC=CCC1: -1.753 | -1.115